**Tautomeric equilibria (computed, gas phase, 298.15 K, from a machine-learned potential, ±0.5 kcal/mol)**

tautomer A: tautomer B; ΔH (A to B) (kcal/mol); ΔG (A to B) (kcal/mol); B at equilibrium (%)
- CC(=S)OCOc1ccccc1: C=C(S)OCOc1ccccc1; 13.3; 13.5; <1